## Proton affinities, calculated (isolated molecules, 298.15 K, ±0.6 kcal/mol)

### NC(=O)CNc1cccc(C(N)=O)c1

| ion formed | atom | proton affinity (kcal/mol) |
| --- | --- | --- |
| NC(=O)CNc1cccc(C(N)=[OH+])c1 | O | 221.7 |
| NC(=O)C[NH2+]c1cccc(C(N)=O)c1 | N | 220.0 |
| NC(=O)c1cccc(NCC(N)=[OH+])c1 | O | 213.2 |

### NC(=O)CNc1cccc(Cc2ccccc2)c1

| ion formed | atom | proton affinity (kcal/mol) |
| --- | --- | --- |
| NC(=O)C[NH2+]c1cccc(Cc2ccccc2)c1 | N | 223.4 |
| NC(=[OH+])CNc1cccc(Cc2ccccc2)c1 | O | 217.6 |

### NC(=O)CNc1cccc(O)c1

| ion formed | atom | proton affinity (kcal/mol) |
| --- | --- | --- |
| NC(=O)C[NH2+]c1cccc(O)c1 | N | 221.3 |
| NC(=[OH+])CNc1cccc(O)c1 | O | 215.4 |
| NC(=O)CNc1cccc([OH2+])c1 | O | 183.9 |

### NC(=O)CNc1cccc(S)c1

| ion formed | atom | proton affinity (kcal/mol) |
| --- | --- | --- |
| NC(=O)C[NH2+]c1cccc(S)c1 | N | 219.9 |
| NC(=[OH+])CNc1cccc(S)c1 | O | 213.9 |
| NC(=O)CNc1cccc([SH2+])c1 | S | 194.5 |

### NC(=O)CNc1cccc([N+](=O)[O-])c1

| ion formed | atom | proton affinity (kcal/mol) |
| --- | --- | --- |
| NC(=O)C[NH2+]c1cccc([N+](=O)[O-])c1 | N | 212.3 |
| NC(=[OH+])CNc1cccc([N+](=O)[O-])c1 | O | 209.5 |

### NC(=O)c1cccc(NCC(F)(F)F)c1

| ion formed | atom | proton affinity (kcal/mol) |
| --- | --- | --- |
| NC(=[OH+])c1cccc(NCC(F)(F)F)c1 | O | 215.2 |
| NC(=O)c1cccc([NH2+]CC(F)(F)F)c1 | N | 207.9 |

### NC(=O)c1cccc(NCC=O)c1

| ion formed | atom | proton affinity (kcal/mol) |
| --- | --- | --- |
| NC(=[OH+])c1cccc(NCC=O)c1 | O | 216.7 |
| NC(=O)c1cccc([NH2+]CC=O)c1 | N | 214.1 |

### NC(=O)c1cccc(NCCO)c1

| ion formed | atom | proton affinity (kcal/mol) |
| --- | --- | --- |
| NC(=O)c1cccc([NH2+]CCO)c1 | N | 222.6 |
| NC(=[OH+])c1cccc(NCCO)c1 | O | 220.8 |

### NC(=O)c1cccc(NCCl)c1

| ion formed | atom | proton affinity (kcal/mol) |
| --- | --- | --- |
| NC(=[OH+])c1cccc(NCCl)c1 | O | 215.9 |
| NC(=O)c1cccc([NH2+]CCl)c1 | N | 206.8 |

### NC(=O)c1cccc(NCF)c1

| ion formed | atom | proton affinity (kcal/mol) |
| --- | --- | --- |
| NC(=[OH+])c1cccc(NCF)c1 | O | 215.3 |
| NC(=O)c1cccc([NH2+]CF)c1 | N | 205.3 |

### NC(=O)c1cccc(NCO)c1

| ion formed | atom | proton affinity (kcal/mol) |
| --- | --- | --- |
| NC(=[OH+])c1cccc(NCO)c1 | O | 218.5 |
| NC(=O)c1cccc([NH2+]CO)c1 | N | 213.7 |

### NC(=O)c1cccc(NCS)c1

| ion formed | atom | proton affinity (kcal/mol) |
| --- | --- | --- |
| NC(=[OH+])c1cccc(NCS)c1 | O | 217.2 |
| NC(=O)c1cccc([NH2+]CS)c1 | N | 213.5 |